# Computed geometry (gas phase, Å, at the energy minimum)

## COC(=O)c1[nH]c(C(F)(F)F)c(NC(=O)c2sncc2CN)c1Br, C12H10BrF3N4O3S

34
C12H10BrF3N4O3S
C -3.121 -4.134 0.985
H 0.974 2.998 -2.197
C -2.577 -1.877 2.075
H -3.000 -0.934 1.729
C 0.105 0.435 -0.493
H 5.634 3.077 -0.576
N -0.680 -0.629 -0.051
H 4.848 4.174 0.574
C 3.039 2.718 -0.621
H -0.646 -0.875 0.945
F -1.198 1.031 -3.588
C 5.100 3.137 0.368
S -2.175 -4.076 -1.238
Br 2.217 -0.161 1.398
N -1.229 -1.593 2.586
N 0.885 2.207 -1.579
H -3.666 -4.518 1.838
H 5.689 2.715 1.172
C -1.178 -1.555 -0.920
N -3.013 -4.889 -0.092
F -2.453 1.040 -1.835
C -0.168 1.356 -1.491
O 3.908 2.341 0.313
H -1.273 -0.966 3.379
H -3.250 -2.279 2.837
H -0.786 -2.447 2.901
C 1.837 1.884 -0.660
C -1.352 1.552 -2.375
F -1.559 2.872 -2.554
C -2.516 -2.854 0.939
C -1.917 -2.682 -0.295
O -1.048 -1.495 -2.129
C 1.376 0.777 0.030
O 3.197 3.652 -1.374

Rotational constants (GHz): 0.272, 0.122, 0.094

## COC(=O)c1[nH]cnc1[C@@H](CN)[C@@]1(P(C)C)NCC[C@H]1N, C13H24N5O2P

45
C13H24N5O2P
H 1.726 0.244 3.665
H 0.209 -1.289 2.606
C -0.558 0.444 -0.039
H -1.195 -0.240 -5.593
H -2.519 1.304 -0.335
H -0.922 2.715 -1.447
H -0.136 2.518 2.888
C 0.812 1.978 2.781
C -2.232 -2.720 -0.386
H -1.773 1.761 1.191
C 0.728 0.639 3.492
C 3.085 -0.814 1.701
N -1.945 -2.517 -1.685
P 1.739 -0.974 0.462
N 1.084 1.595 1.395
N -1.474 0.011 2.707
H 0.741 2.295 0.747
H 2.744 1.044 -0.474
H 0.212 0.699 4.451
H -1.995 -0.652 2.143
C -0.044 -0.228 2.496
H 1.613 2.609 3.168
C -1.204 -0.835 -0.475
H 2.841 -1.345 2.619
C 0.469 0.286 1.115
H 3.287 0.237 1.916
H -2.145 -3.119 -2.464
C 2.530 0.041 -0.850
O -0.348 0.341 -3.192
H 3.978 -1.273 1.277
H -1.689 -0.193 3.675
H -1.615 3.606 -0.273
O -1.055 -1.619 -4.047
C -1.574 1.595 0.137
H 0.036 0.751 -0.901
N -1.808 -1.729 0.372
H -2.749 -3.596 -0.035
C -0.642 -1.139 -5.333
H 1.902 0.109 -1.738
H 0.421 -0.916 -5.326
H 3.464 -0.443 -1.135
N -1.003 2.818 -0.442
C -1.292 -1.307 -1.770
C -0.842 -0.751 -3.036
H -0.863 -1.941 -6.027

Rotational constants (GHz): 0.452, 0.209, 0.201

## COC(=O)c1[nH]cnc1[C@@H](CN)[C@]1(P(C)C)NCC[C@@H]1N, C13H24N5O2P

45
C13H24N5O2P
H 1.237 0.303 3.720
C 2.146 0.767 -2.179
C -2.359 1.008 2.920
H -2.129 2.031 0.397
H -2.647 2.831 -1.870
H -2.679 0.782 -0.717
H 0.010 -2.536 -0.199
H -0.317 -3.373 1.334
N -1.760 2.387 -1.678
H 1.709 0.233 1.450
C -0.485 -1.473 -3.127
C 0.157 0.370 3.833
H 4.056 2.209 -3.244
H -2.584 -0.033 3.154
C -0.332 0.004 1.010
C -0.549 0.771 -0.331
H 4.850 0.765 -3.932
H 4.768 1.001 -2.163
C 4.256 1.150 -3.110
N 0.741 -0.944 -3.298
H -3.049 1.341 2.150
H -1.101 3.129 -1.470
H 0.220 1.547 -0.290
H 1.406 -1.147 -4.022
H -0.046 0.964 4.724
C -0.224 -0.051 -1.537
H -2.521 1.611 3.814
H -1.280 -1.423 2.298
H -2.897 -2.201 0.899
H 2.116 -2.245 1.025
H -0.252 -0.630 3.989
O 2.364 1.636 -1.373
C -1.097 -1.331 1.223
H -0.892 -2.221 -3.785
P -0.607 1.252 2.410
O 3.034 0.405 -3.137
C 1.209 -1.803 1.437
C -1.881 1.494 -0.523
N 1.082 -0.418 0.998
C -0.065 -2.414 0.882
N -2.397 -1.381 0.581
H -2.281 -1.462 -0.426
H 1.238 -1.921 2.528
C 0.930 -0.025 -2.288
N -1.097 -0.962 -2.077

Rotational constants (GHz): 0.431, 0.214, 0.202

## COC(=O)c1[nH]cnc1[C@@H](CN)[C@]1(P(C)C)NCC[C@H]1N, C13H24N5O2P

45
C13H24N5O2P
H 0.513 4.075 0.741
H -3.014 1.370 -1.828
C -0.783 -3.157 -1.530
N 1.152 0.119 0.901
C -0.286 0.367 1.049
C 0.418 3.042 0.406
H 2.537 -1.222 1.749
H 1.573 1.787 2.734
C -0.692 -1.078 -1.001
H -2.551 0.029 2.744
H 0.791 3.307 3.238
H -2.817 1.106 0.530
H -2.938 -0.643 0.281
H 0.913 -0.607 3.466
H -1.313 0.426 3.713
C -2.570 0.287 -0.152
H 3.235 -0.763 -5.080
H -0.726 1.010 -0.957
N -1.326 -2.264 -0.729
H 1.413 2.606 0.307
H 1.463 0.239 -0.053
H -4.177 0.316 -1.420
C -1.051 0.199 -0.301
H -1.232 -1.508 1.538
C 0.630 2.249 3.027
H 0.263 1.786 3.942
H 3.539 0.208 -3.610
O 1.832 -0.974 -3.649
N 0.174 -2.619 -2.312
C 2.788 -0.139 -4.315
H 0.721 -3.075 -3.020
H -1.052 -4.198 -1.576
H 2.292 0.720 -4.759
N -1.689 -0.319 3.142
C 1.483 -1.185 1.473
P -0.587 2.139 1.654
C -0.754 -0.704 2.098
H 0.422 -2.260 3.065
O 1.384 0.773 -2.298
C 0.549 -1.255 2.667
C 1.186 -0.374 -2.629
N -3.175 0.434 -1.477
H -0.068 3.051 -0.567
C 0.253 -1.282 -1.986
H 1.275 -2.020 0.790

Rotational constants (GHz): 0.410, 0.227, 0.204